Calculated conformers (isolated molecules, atoms numbered as in the SMILES, hydrogens last, from a machine-learned potential, ±0.4 kJ/mol)

**CCO[C@@H]1CC[C@@](S)(Oc2conn2)C1**

conformer: shape | relative energy (kJ/mol)
- 1: C1-C2-O3-C4 178°; C2-O3-C4-C5 -173°; C6-C7-S8-H26 -163°; C6-C7-O9-C10 -168°; C7-O9-C10-C11 144° | 0.00
- 2: C1-C2-O3-C4 175°; C2-O3-C4-C5 -174°; C6-C7-S8-H26 50°; C6-C7-O9-C10 -70°; C7-O9-C10-C11 -172° | 0.44
- 3: C1-C2-O3-C4 -179°; C2-O3-C4-C5 -164°; C6-C7-S8-H26 -89°; C6-C7-O9-C10 165°; C7-O9-C10-C11 95° | 1.67
- 4: C1-C2-O3-C4 -176°; C2-O3-C4-C5 -69°; C6-C7-S8-H26 -155°; C6-C7-O9-C10 -172°; C7-O9-C10-C11 150° | 1.75
- 5: C1-C2-O3-C4 -178°; C2-O3-C4-C5 -165°; C6-C7-S8-H26 54°; C6-C7-O9-C10 -179°; C7-O9-C10-C11 121° | 1.87

**CCO[C@@H]1CC[C@](S)(Oc2conn2)C1**

- 1: C1-C2-O3-C4 -178°; C2-O3-C4-C5 -78°; C6-C7-S8-H26 -47°; C6-C7-O9-C10 75°; C7-O9-C10-C11 154° | 0.00
- 2: C1-C2-O3-C4 177°; C2-O3-C4-C5 -173°; C6-C7-S8-H26 -47°; C6-C7-O9-C10 77°; C7-O9-C10-C11 150° | 0.11
- 3: C1-C2-O3-C4 179°; C2-O3-C4-C5 -78°; C6-C7-S8-H26 160°; C6-C7-O9-C10 172°; C7-O9-C10-C11 -153° | 0.75
- 4: C1-C2-O3-C4 180°; C2-O3-C4-C5 -77°; C6-C7-S8-H26 163°; C6-C7-O9-C10 71°; C7-O9-C10-C11 129° | 2.93
- 5: C1-C2-O3-C4 -81°; C2-O3-C4-C5 -81°; C6-C7-S8-H26 -48°; C6-C7-O9-C10 76°; C7-O9-C10-C11 148° | 5.19

**O=C(O)c1cccc(CC2CCC2)c1**

- 1: O1-C2-O3-H15 0°; O1-C2-C4-C5 180°; C7-C8-C9-C10 -84°; C8-C9-C10-C11 -173° | 0.00
- 2: O1-C2-O3-H15 0°; O1-C2-C4-C5 -179°; C7-C8-C9-C10 95°; C8-C9-C10-C11 -175° | 0.19
- 3: O1-C2-O3-H15 0°; O1-C2-C4-C5 1°; C7-C8-C9-C10 84°; C8-C9-C10-C11 69° | 0.31
- 4: O1-C2-O3-H15 0°; O1-C2-C4-C5 0°; C7-C8-C9-C10 94°; C8-C9-C10-C11 -69° | 0.43
- 5: O1-C2-O3-H15 0°; O1-C2-C4-C5 -178°; C7-C8-C9-C10 90°; C8-C9-C10-C11 54° | 2.01

**CS(=O)(=O)[C@@H](O)[C@@H](O)CF**

- 1: C1-S2-C5-O6 43°; S2-C5-O6-H15 89°; S2-C5-C7-O8 -71°; C5-C7-O8-H17 60°; C5-C7-C9-F10 60°; hydrogen bond O6-H···O8 2.15 Å; hydrogen bond O8-H···O4 1.98 Å | 0.00
- 2: C1-S2-C5-O6 44°; S2-C5-O6-H15 91°; S2-C5-C7-O8 -76°; C5-C7-O8-H17 67°; C5-C7-C9-F10 165°; hydrogen bond O6-H···O8 2.07 Å; hydrogen bond O8-H···O4 2.09 Å | 0.39
- 3: C1-S2-C5-O6 73°; S2-C5-O6-H15 46°; S2-C5-C7-O8 70°; C5-C7-O8-H17 -58°; C5-C7-C9-F10 -53°; hydrogen bond O6-H···O3 2.22 Å; hydrogen bond O8-H···O4 1.99 Å | 2.04
- 4: C1-S2-C5-O6 65°; S2-C5-O6-H15 68°; S2-C5-C7-O8 175°; C5-C7-O8-H17 57°; C5-C7-C9-F10 -58° | 2.89
- 5: C1-S2-C5-O6 -60°; S2-C5-O6-H15 -62°; S2-C5-C7-O8 61°; C5-C7-O8-H17 -39°; C5-C7-C9-F10 -52°; hydrogen bond O8-H···O4 1.97 Å | 4.96

**CS(=O)(=O)[C@@H](O)[C@H](O)CF**

- 1: C1-S2-C5-O6 48°; S2-C5-O6-H15 86°; S2-C5-C7-O8 -78°; C5-C7-O8-H17 66°; C5-C7-C9-F10 -62°; hydrogen bond O6-H···O8 2.12 Å; hydrogen bond O8-H···O3 2.05 Å | 0.00
- 2: C1-S2-C5-O6 46°; S2-C5-O6-H15 99°; S2-C5-C7-O8 -82°; C5-C7-O8-H17 67°; C5-C7-C9-F10 54°; hydrogen bond O6-H···O8 2.07 Å; hydrogen bond O8-H···O3 2.08 Å | 7.22
- 3: C1-S2-C5-O6 68°; S2-C5-O6-H15 73°; S2-C5-C7-O8 69°; C5-C7-O8-H17 -53°; C5-C7-C9-F10 -57°; hydrogen bond O8-H···O4 1.99 Å | 10.41
- 4: C1-S2-C5-O6 48°; S2-C5-O6-H15 137°; S2-C5-C7-O8 -156°; C5-C7-O8-H17 -81°; C5-C7-C9-F10 67°; hydrogen bond O6-H···O8 2.02 Å | 15.83
- 5: C1-S2-C5-O6 -67°; S2-C5-O6-H15 -49°; S2-C5-C7-O8 -80°; C5-C7-O8-H17 -56°; C5-C7-C9-F10 62° | 15.95

**COC(=O)C(=O)CCC(=O)C(N)=O**

- 1: C1-O2-C3-O4 0°; O2-C3-C5-O6 9°; C3-C5-C7-C8 173°; C5-C7-C8-C9 -68°; C7-C8-C9-O10 -6° | 0.00
- 2: C1-O2-C3-O4 0°; O2-C3-C5-O6 9°; C3-C5-C7-C8 -169°; C5-C7-C8-C9 -44°; C7-C8-C9-O10 141° | 5.69
- 3: C1-O2-C3-O4 0°; O2-C3-C5-O6 0°; C3-C5-C7-C8 180°; C5-C7-C8-C9 180°; C7-C8-C9-O10 0° | 6.08
- 4: C1-O2-C3-O4 0°; O2-C3-C5-O6 4°; C3-C5-C7-C8 -178°; C5-C7-C8-C9 -179°; C7-C8-C9-O10 -106° | 7.46